Conformers (computed, isolated molecules, atoms numbered as in the SMILES, hydrogens last, ±0.4 kJ/mol)

**C#C[C@H]1CCS[C@H](C(=O)O)SC1**

| conformer | shape | ΔE (kJ/mol) |
| --- | --- | --- |
| 1 | S6-C7-C8-O9 -49°; C7-C8-O10-H20 177° | 0.0 |
| 2 | S6-C7-C8-O9 -83°; C7-C8-O10-H20 -176° | 0.2 |
| 3 | S6-C7-C8-O9 -83°; C7-C8-O10-H20 -177° | 1.2 |
| 4 | S6-C7-C8-O9 107°; C7-C8-O10-H20 178° | 2.3 |
| 5 | S6-C7-C8-O9 121°; C7-C8-O10-H20 -178° | 4.3 |

**C(=N/CCc1ccccc1)/c1ccco1**

| conformer | shape | ΔE (kJ/mol) |
| --- | --- | --- |
| 1 | C1-N2-C3-C4 180°; N2-C3-C4-C5 180°; C3-C4-C5-C6 -89°; N2-C1-C11-C12 0° | 0.0 |
| 2 | C1-N2-C3-C4 -101°; N2-C3-C4-C5 66°; C3-C4-C5-C6 -96°; N2-C1-C11-C12 169° | 1.6 |
| 3 | C1-N2-C3-C4 -170°; N2-C3-C4-C5 69°; C3-C4-C5-C6 93°; N2-C1-C11-C12 -7° | 1.8 |
| 4 | C1-N2-C3-C4 -175°; N2-C3-C4-C5 68°; C3-C4-C5-C6 -82°; N2-C1-C11-C12 -3° | 1.8 |
| 5 | C1-N2-C3-C4 -89°; N2-C3-C4-C5 179°; C3-C4-C5-C6 -108°; N2-C1-C11-C12 10° | 3.0 |

**FC(F)C1COOC1**

| conformer | shape | ΔE (kJ/mol) |
| --- | --- | --- |
| 1 | F1-C2-C4-C5 180° | 0.0 |
| 2 | F1-C2-C4-C5 -63° | 5.5 |

**C=Cc1ccc(OC(C)=O)[nH]1**

| conformer | shape | ΔE (kJ/mol) |
| --- | --- | --- |
| 1 | C1-C2-C3-C4 180°; C5-C6-O7-C8 -180°; C6-O7-C8-C9 -180°; hydrogen bond N11-H···O10 2.03 Å | 0.0 |
| 2 | C1-C2-C3-C4 0°; C5-C6-O7-C8 179°; C6-O7-C8-C9 -180°; hydrogen bond N11-H···O10 2.03 Å | 5.9 |
| 3 | C1-C2-C3-C4 180°; C5-C6-O7-C8 -2°; C6-O7-C8-C9 179° | 7.5 |
| 4 | C1-C2-C3-C4 0°; C5-C6-O7-C8 0°; C6-O7-C8-C9 179° | 13.7 |
| 5 | C1-C2-C3-C4 -179°; C5-C6-O7-C8 -85°; C6-O7-C8-C9 1° | 20.9 |

**OCc1ccsn1**

| conformer | shape | ΔE (kJ/mol) |
| --- | --- | --- |
| 1 | H8-O1-C2-C3 -3°; O1-C2-C3-C4 -178°; hydrogen bond O1-H···N7 2.06 Å | 0.0 |
| 2 | H8-O1-C2-C3 -177°; O1-C2-C3-C4 1° | 6.9 |

**COCOC(=O)NCCl**

| conformer | shape | ΔE (kJ/mol) |
| --- | --- | --- |
| 1 | C1-O2-C3-O4 74°; O2-C3-O4-C5 -101°; C3-O4-C5-O6 -4°; O4-C5-N7-C8 -166°; C5-N7-C8-Cl9 82° | 0.0 |
| 2 | C1-O2-C3-O4 -72°; O2-C3-O4-C5 173°; C3-O4-C5-O6 0°; O4-C5-N7-C8 166°; C5-N7-C8-Cl9 -84° | 5.4 |
| 3 | C1-O2-C3-O4 -71°; O2-C3-O4-C5 168°; C3-O4-C5-O6 4°; O4-C5-N7-C8 17°; C5-N7-C8-Cl9 73° | 7.2 |
| 4 | C1-O2-C3-O4 -72°; O2-C3-O4-C5 175°; C3-O4-C5-O6 -1°; O4-C5-N7-C8 -20°; C5-N7-C8-Cl9 -77° | 10.6 |